Conformers (calculated, isolated molecules, atoms numbered as in the SMILES, hydrogens last, ±0.4 kJ/mol)

**S[C@H]1CCOC1**

| conformer | shape | relative energy (kJ/mol) |
| --- | --- | --- |
| 1 | H7-S1-C2-C3 -71° | 0.00 |
| 2 | H7-S1-C2-C3 176° | 0.31 |
| 3 | H7-S1-C2-C3 -59° | 0.72 |
| 4 | H7-S1-C2-C3 66° | 2.47 |
| 5 | H7-S1-C2-C3 72° | 3.07 |

**CN(C)C=C=CCc1ccccc1**

| conformer | shape | relative energy (kJ/mol) |
| --- | --- | --- |
| 1 | C1-N2-C4-C5 -8°; C5-C6-C7-C8 -118°; C6-C7-C8-C9 -100° | 0.00 |
| 2 | C1-N2-C4-C5 -8°; C5-C6-C7-C8 -115°; C6-C7-C8-C9 -95° | 0.11 |
| 3 | C1-N2-C4-C5 140°; C5-C6-C7-C8 -109°; C6-C7-C8-C9 -87° | 0.26 |
| 4 | C1-N2-C4-C5 -9°; C5-C6-C7-C8 119°; C6-C7-C8-C9 -80° | 0.56 |
| 5 | C1-N2-C4-C5 -139°; C5-C6-C7-C8 -119°; C6-C7-C8-C9 -114° | 1.33 |

**C[Si](C)(C)c1ccccc1S(C)(=O)=O**

| conformer | shape | relative energy (kJ/mol) |
| --- | --- | --- |
| 1 | C1-Si2-C5-C6 -128°; C9-C10-S11-C12 92° | 0.00 |
| 2 | C1-Si2-C5-C6 39°; C9-C10-S11-C12 112° | 17.54 |

**CCOc1ccc(C(=O)Nc2cncc(F)n2)cc1COC(C)C**

| conformer | shape | relative energy (kJ/mol) |
| --- | --- | --- |
| 1 | C1-C2-O3-C4 -180°; C2-O3-C4-C5 0°; C6-C7-C8-O9 -17°; C7-C8-N10-C11 178°; C8-N10-C11-C12 -4° | 0.00 |
| 2 | C1-C2-O3-C4 178°; C2-O3-C4-C5 3°; C6-C7-C8-O9 -16°; C7-C8-N10-C11 179°; C8-N10-C11-C12 -3° | 2.18 |
| 3 | C1-C2-O3-C4 -179°; C2-O3-C4-C5 -2°; C6-C7-C8-O9 -158°; C7-C8-N10-C11 -180°; C8-N10-C11-C12 5° | 4.96 |
| 4 | C1-C2-O3-C4 180°; C2-O3-C4-C5 -1°; C6-C7-C8-O9 19°; C7-C8-N10-C11 -180°; C8-N10-C11-C12 6° | 6.48 |
| 5 | C1-C2-O3-C4 75°; C2-O3-C4-C5 9°; C6-C7-C8-O9 -13°; C7-C8-N10-C11 178°; C8-N10-C11-C12 -1° | 10.63 |